**Electron affinities of radicals (computed, isolated molecules, 298.15 K, machine-learned potential, ±0.4 kcal/mol)**

| radical | anion | electron affinity (kcal/mol) |
| --- | --- | --- |
| [CH2]S(=O)CSC | [CH2-]S(=O)CSC | 45.1 |
| CS[CH]S(C)=O | CS[CH-]S(C)=O | 45.2 |
| CS[CH]S(C)(=O)=O | CS[CH-]S(C)(=O)=O | 51.9 |
| [CH2]S(=O)(=O)CSC | [CH2-]S(=O)(=O)CSC | 55.2 |